**Computed proton affinities (isolated molecules, 298.15 K, ±0.5 kcal/mol)**

O=C(NCO)OCC1CC1:

| ion formed | atom | proton affinity (kcal/mol) |
| --- | --- | --- |
| OCNC(=[OH+])OCC1CC1 | O | 206.2 |
| O=C(NCO)[OH+]CC1CC1 | O | 190.3 |

Cc1cnccc1C(F)F:

| ion formed | atom | proton affinity (kcal/mol) |
| --- | --- | --- |
| Cc1c[nH+]ccc1C(F)F | N | 220.6 |

CC(=O)OCC#CC[N+](=O)[O-]:

| ion formed | atom | proton affinity (kcal/mol) |
| --- | --- | --- |
| CC(=[OH+])OCC#CC[N+](=O)[O-] | O | 199.9 |
| CC(=O)[OH+]CC#CC[N+](=O)[O-] | O | 183.2 |

CC(CCl)CC=O:

| ion formed | atom | proton affinity (kcal/mol) |
| --- | --- | --- |
| CC(CCl)CC=[OH+] | O | 194.2 |

CC(C)(C)c1ccc([N+](=O)[O-])cn1:

| ion formed | atom | proton affinity (kcal/mol) |
| --- | --- | --- |
| CC(C)(C)c1ccc([N+](=O)[O-])c[nH+]1 | N | 216.6 |

CC(=O)CC(N)c1ccncc1:

| ion formed | atom | proton affinity (kcal/mol) |
| --- | --- | --- |
| CC(=O)CC(N)c1cc[nH+]cc1 | N | 229.7 |
| CC(=O)CC([NH3+])c1ccncc1 | N | 222.8 |

N#CN1CCC([N+](=O)[O-])CC1:

| ion formed | atom | proton affinity (kcal/mol) |
| --- | --- | --- |
| [NH+]#CN1CCC([N+](=O)[O-])CC1 | N | 203.1 |